# Reaction energies (calculated, isolated molecules, 298.15 K, machine-learned potential, ±3 kJ/mol)

reaction,type,heat of reaction (kJ/mol),Gibbs energy of reaction (kJ/mol),log10 K
O=c1cc(F)[nH]c(=O)[nH]1 + chlorine (ClCl) = O=c1[nH]c(F)c(Cl)c(=O)[nH]1 + hydrogen chloride (Cl),chlorination of the aromatic ring,-91.7,-89.9,15.7